**Reaction enthalpies from bond strengths (calculated, isolated molecules, 298.15 K, bond dissociation enthalpies in kcal/mol, machine-learned potential, ±0.5 kcal/mol)**

OCC=C(O)Cc1ccncc1 + hydrogen, [H][H] → methanol, CO + C=C(O)Cc1ccncc1: ΔH -3.4 kcal/mol
  broken: C-C in OCC=C(O)Cc1ccncc1 102.1, H-H in hydrogen, [H][H] 104.1
  formed: C-H in methanol, CO 96.0, C-H in C=C(O)Cc1ccncc1 113.6

BrC=C=CCc1ccco1 + chloromethane, CCl → bromomethane, CBr + ClC=C=CCc1ccco1: ΔH -0.1 kcal/mol
  broken: Br-C in BrC=C=CCc1ccco1 57.7, C-Cl in chloromethane, CCl 83.6
  formed: Br-C in bromomethane, CBr 70.2, C-Cl in ClC=C=CCc1ccco1 71.2